Calculated isomers of C8H8N2O2 (isolated molecules, 298.15 K, ±0.01 eV):

isomer,relative enthalpy (eV)
C=C/C=C/c1cc(/C=N\O)on1,0.000
C=C/C=C/c1cc(/C=N/O)on1,0.025
C=C/C=C\c1cc(/C=N\O)on1,0.102
C=C/C=C\c1cc(/C=N/O)on1,0.126